Calculated reaction enthalpies from bond strengths (isolated molecules, 298.15 K, bond dissociation enthalpies in kJ/mol, from a machine-learned potential, ±2 kJ/mol):

CC(=O)N(C)CC(F)F + Cl (hydrogen chloride) -> CN(CC(F)F)C(=O)CCl + [H][H] (hydrogen): ΔH 83.7 kJ/mol
  broken: C-H in CC(=O)N(C)CC(F)F 413.9, Cl-H in Cl (hydrogen chloride) 431.1
  formed: C-Cl in CN(CC(F)F)C(=O)CCl 325.9, H-H in [H][H] (hydrogen) 435.4